Calculated reaction enthalpies from bond strengths (gas phase, 298.15 K, bond dissociation enthalpies in kJ/mol, from a machine-learned potential, ±2 kJ/mol):

COC1CC(C(=O)O)OC1=O + C (methane) → COC (dimethyl ether) + O=C1CCC(C(=O)O)O1
Broken: O-C in COC1CC(C(=O)O)OC1=O 332, C-H in C (methane) 438
Formed: O-C in COC (dimethyl ether) 349, C-H in O=C1CCC(C(=O)O)O1 399
ΔH = 770 - 748 = 22 kJ/mol